**Computed binding of pairs of molecules (gas phase, best geometry found, against the relaxed molecules far apart, machine-learned potential, ±0.1 kcal/mol)**

pair: energy gained on contact (kcal/mol); closest contact
N=CC[SiH3] with Clc1ccccc1 (chlorobenzene): 4.1; H···C 2.68 Å
CS(N)(=O)=O with CN(C)C (trimethylamine): 10.3; H···N 1.88 Å

23
N=CC[SiH3] and Clc1ccccc1, energy gained on contact 4.1 kcal/mol
N 1.055 1.385 2.160
C 0.578 2.210 1.313
C -0.122 1.754 0.080
Si 1.000 1.844 -1.425
H 1.515 1.888 2.916
H 0.684 3.292 1.433
H -0.453 0.723 0.202
H -0.991 2.385 -0.115
H 1.451 3.238 -1.627
H 2.185 0.989 -1.231
H 0.262 1.405 -2.626
Cl -3.364 -1.528 1.181
C -1.793 -1.671 0.461
C -0.672 -1.719 1.277
C 0.585 -1.820 0.691
C 0.713 -1.877 -0.692
C -0.421 -1.822 -1.496
C -1.684 -1.717 -0.924
H -0.781 -1.652 2.349
H 1.461 -1.828 1.322
H 1.692 -1.951 -1.142
H -0.327 -1.857 -2.572
H -2.573 -1.670 -1.535

23
CS(N)(=O)=O and CN(C)C, energy gained on contact 10.3 kcal/mol
C 3.481 -0.507 0.225
S 2.262 0.529 -0.513
N 1.273 0.896 0.727
O 2.925 1.719 -0.949
O 1.525 -0.280 -1.437
H 3.996 0.055 0.998
H 4.170 -0.793 -0.565
H 2.989 -1.381 0.642
H 1.364 1.867 0.985
H 0.295 0.595 0.557
C -1.292 -1.461 -0.011
N -1.427 -0.016 0.118
C -2.470 0.311 1.076
C -1.724 0.574 -1.180
H -2.221 -1.924 -0.372
H -1.047 -1.892 0.959
H -0.489 -1.684 -0.710
H -2.223 -0.114 2.048
H -2.550 1.392 1.178
H -3.449 -0.080 0.765
H -2.668 0.191 -1.592
H -1.806 1.656 -1.079
H -0.914 0.347 -1.871